# Bond dissociation enthalpy by substituent (calculated, gas phase, 298.15 K, ±1.8 kJ/mol)

substituent	molecule	product	bond dissociation enthalpy (kJ/mol)
carboxy	CSC(CN)CC(=O)O	CS[C](CN)CC(=O)O + [H]	373
methylsulfonyl	CSC(CN)CS(C)(=O)=O	CS[C](CN)CS(C)(=O)=O + [H]	380
mercapto	CSC(CN)CS	CS[C](CN)CS + [H]	385
H	CSC(C)CN	CS[C](C)CN + [H]	388
ethyl	CCCC(CN)SC	CCC[C](CN)SC + [H]	390
methoxycarbonyl	COC(=O)CC(CN)SC	COC(=O)C[C](CN)SC + [H]	391